Calculated bond dissociation enthalpies (gas phase, 298.15 K, ±3 kJ/mol)

CC(=O)Oc1ccc2c(C(F)(F)F)c[nH]c2c1

bond  radicals formed                              bond dissociation enthalpy (kJ/mol)
C-O   C[C]=O + [O]c1ccc2c(C(F)(F)F)c[nH]c2c1       307.1
C-C   [CH3] + O=[C]Oc1ccc2c(C(F)(F)F)c[nH]c2c1     393.1
N-H   CC(=O)Oc1ccc2c(c1)[N]C=C2C(F)(F)F + [H]      397.6
C-H   [CH2]C(=O)Oc1ccc2c(C(F)(F)F)c[nH]c2c1 + [H]  411.8
C-O   CC([O])=O + FC(F)(F)c1c[nH]c2c[c]ccc12       418.3
C-H   CC(=O)Oc1[c]c2[nH]cc(C(F)(F)F)c2cc1 + [H]    476.7
C-H   CC(=O)Oc1c[c]c2c(C(F)(F)F)c[nH]c2c1 + [H]    478.8
C-H   CC(=O)Oc1[c]cc2c(C(F)(F)F)c[nH]c2c1 + [H]    482.0
C-C   CC(=O)Oc1ccc2[c]c[nH]c2c1 + F[C](F)F         498.2
C-H   CC(=O)Oc1ccc2c(C(F)(F)F)[c][nH]c2c1 + [H]    505.5
C-F   CC(=O)Oc1ccc2c([C](F)F)c[nH]c2c1 + [F]       506.4

CC(=O)Oc1ccc2c(C(N)=O)c[nH]c2c1

bond  radicals formed                            bond dissociation enthalpy (kJ/mol)
C-O   C[C]=O + NC(=O)c1c[nH]c2cc([O])ccc12       303.9
N-H   CC(=O)Oc1ccc2c(c1)[N]C=C2C(N)=O + [H]      386.4
C-C   [CH3] + NC(=O)c1c[nH]c2cc(O[C]=O)ccc12     389.6
C-N   CC(=O)Oc1ccc2c([C]=O)c[nH]c2c1 + [NH2]     402.7
C-H   [CH2]C(=O)Oc1ccc2c(C(N)=O)c[nH]c2c1 + [H]  411.8
C-O   CC([O])=O + NC(=O)c1c[nH]c2c[c]ccc12       418.3
N-H   CC(=O)Oc1ccc2c(C([NH])=O)c[nH]c2c1 + [H]   453.9
C-C   CC(=O)Oc1ccc2[c]c[nH]c2c1 + N[C]=O         457.7
C-H   CC(=O)Oc1c[c]c2c(C(N)=O)c[nH]c2c1 + [H]    466.6
C-H   CC(=O)Oc1[c]c2[nH]cc(C(N)=O)c2cc1 + [H]    476.1
C-H   CC(=O)Oc1[c]cc2c(C(N)=O)c[nH]c2c1 + [H]    478.8
C-H   CC(=O)Oc1ccc2c(C(N)=O)[c][nH]c2c1 + [H]    495.4

CC(=O)Oc1ccc2c(C)c[nH]c2c1

bond  radicals formed                       bond dissociation enthalpy (kJ/mol)
C-O   C[C]=O + Cc1c[nH]c2cc([O])ccc12       298.3
C-H   [CH2]c1c[nH]c2cc(OC(C)=O)ccc12 + [H]  373.0
N-H   CC(=O)Oc1ccc2c(c1)[N]C=C2C + [H]      375.1
C-C   [CH3] + Cc1c[nH]c2cc(O[C]=O)ccc12     389.4
C-H   [CH2]C(=O)Oc1ccc2c(C)c[nH]c2c1 + [H]  412.6
C-O   CC([O])=O + Cc1c[nH]c2c[c]ccc12       418.1
C-C   CC(=O)Oc1ccc2[c]c[nH]c2c1 + [CH3]     463.0
C-H   CC(=O)Oc1c[c]c2c(C)c[nH]c2c1 + [H]    474.1
C-H   CC(=O)Oc1[c]c2[nH]cc(C)c2cc1 + [H]    476.4
C-H   CC(=O)Oc1[c]cc2c(C)c[nH]c2c1 + [H]    479.9
C-H   CC(=O)Oc1ccc2c(C)[c][nH]c2c1 + [H]    498.8